# Calculated reaction enthalpies from bond strengths (isolated molecules, 298.15 K, bond dissociation enthalpies in kJ/mol, ±2 kJ/mol)

C=COCC=CC(F)(F)F + hydrogen peroxide, OO -> OC(F)(F)F + C=COCC=CO: ΔH -274.6 kJ/mol
  broken: C-C in C=COCC=CC(F)(F)F 462.2, O-O in hydrogen peroxide, OO 209.5
  formed: C-O in OC(F)(F)F 479.6, C-O in C=COCC=CO 466.7

COc1cccnc1F + water, O -> COc1cccnc1O + hydrogen fluoride, F: ΔH -26.1 kJ/mol
  broken: C-F in COc1cccnc1F 511.0, O-H in water, O 496.4
  formed: C-O in COc1cccnc1O 463.2, F-H in hydrogen fluoride, F 570.3

CC(C)(C)C=CN[N+](=O)[O-] + methane, C -> nitromethane, C[N+](=O)[O-] + CC(C)(C)C=CN: ΔH -33.9 kJ/mol
  broken: N-N in CC(C)(C)C=CN[N+](=O)[O-] 145.4, C-H in methane, C 438.0
  formed: N-C in nitromethane, C[N+](=O)[O-] 253.2, N-H in CC(C)(C)C=CN 364.1